## Computed conformers of COC(=O)c1cnc(F)cn1 (isolated molecules, atoms numbered as in the SMILES, hydrogens last, machine-learned potential, ±0.1 kcal/mol)

conformer	shape	ΔE (kcal/mol)
1	C1-O2-C3-O4 0°; O2-C3-C5-C6 -180°	0.00
2	C1-O2-C3-O4 0°; O2-C3-C5-C6 0°	0.95